Effects of one substituent (calculated, gas phase, 298.15 K, machine-learned potential, ±0.6 kcal/mol)

**Bond dissociation enthalpy**

{"substituent": "cyclopropyl", "molecule": "O=C(O)c1cccc2cc(C3CC3)[nH]c12", "product": "O=C(O)c1c[c]cc2cc(C3CC3)[nH]c12 + [H]", "bond_dissociation_enthalpy_kcal_per_mol": 113.3}
{"substituent": "methylthio", "molecule": "CSc1cc2cccc(C(=O)O)c2[nH]1", "product": "CSc1cc2c[c]cc(C(=O)O)c2[nH]1 + [H]", "bond_dissociation_enthalpy_kcal_per_mol": 113.4}
{"substituent": "hydroxymethyl", "molecule": "O=C(O)c1cccc2cc(CO)[nH]c12", "product": "O=C(O)c1c[c]cc2cc(CO)[nH]c12 + [H]", "bond_dissociation_enthalpy_kcal_per_mol": 113.4}
{"substituent": "formyl", "molecule": "O=Cc1cc2cccc(C(=O)O)c2[nH]1", "product": "O=Cc1cc2c[c]cc(C(=O)O)c2[nH]1 + [H]", "bond_dissociation_enthalpy_kcal_per_mol": 113.7}
{"substituent": "nitro", "molecule": "O=C(O)c1cccc2cc([N+](=O)[O-])[nH]c12", "product": "O=C(O)c1c[c]cc2cc([N+](=O)[O-])[nH]c12 + [H]", "bond_dissociation_enthalpy_kcal_per_mol": 113.8}

{"substituent": "4-pyridyl", "molecule": "CC(C)(C)CN(C=O)Cc1ccncc1", "product": "CC(C)(C)C[N]C=O + [CH2]c1ccncc1", "bond_dissociation_enthalpy_kcal_per_mol": 80.9}
{"substituent": "acetamido", "molecule": "CC(=O)NCN(C=O)CC(C)(C)C", "product": "[CH2]NC(C)=O + CC(C)(C)C[N]C=O", "bond_dissociation_enthalpy_kcal_per_mol": 90.6}
{"substituent": "H", "molecule": "CN(C=O)CC(C)(C)C", "product": "[CH3] + CC(C)(C)C[N]C=O", "bond_dissociation_enthalpy_kcal_per_mol": 91.1}
{"substituent": "nitro", "molecule": "CC(C)(C)CN(C=O)C[N+](=O)[O-]", "product": "CC(C)(C)C[N]C=O + [CH2][N+](=O)[O-]", "bond_dissociation_enthalpy_kcal_per_mol": 92.8}
{"substituent": "2-hydroxyethyl", "molecule": "CC(C)(C)CN(C=O)CCCO", "product": "CC(C)(C)C[N]C=O + [CH2]CCO", "bond_dissociation_enthalpy_kcal_per_mol": 96.8}

**Deprotonation enthalpy**

{"substituent": "formyl", "molecule": "O=CCNC(=O)NCC(F)(F)F", "product": "O=C[CH-]NC(=O)NCC(F)(F)F", "deprotonation_enthalpy_kcal_per_mol": 339.2}
{"substituent": "acetyl", "molecule": "CC(=O)CNC(=O)NCC(F)(F)F", "product": "CC(=O)[CH-]NC(=O)NCC(F)(F)F", "deprotonation_enthalpy_kcal_per_mol": 344.5}
{"substituent": "carboxy", "molecule": "O=C(O)CNC(=O)NCC(F)(F)F", "product": "O=C(O)[CH-]NC(=O)NCC(F)(F)F", "deprotonation_enthalpy_kcal_per_mol": 348.6}
{"substituent": "methoxycarbonyl", "molecule": "COC(=O)CNC(=O)NCC(F)(F)F", "product": "COC(=O)[CH-]NC(=O)NCC(F)(F)F", "deprotonation_enthalpy_kcal_per_mol": 350.1}
{"substituent": "carbamoyl", "molecule": "NC(=O)CNC(=O)NCC(F)(F)F", "product": "NC(=O)[CH-]NC(=O)NCC(F)(F)F", "deprotonation_enthalpy_kcal_per_mol": 355.1}